Bonds broken and formed (calculated, gas phase, 298.15 K, bond dissociation enthalpies in kcal/mol, ±0.5 kcal/mol)

C#CC=CCCl + S → SC=CCCl + C#C
Broken: C-C in C#CC=CCCl 138.8, S-H in S 90.9
Formed: C-S in SC=CCCl 87.1, C-H in C#C 133.2
ΔH = 229.7 - 220.3 = 9.4 kcal/mol

C#CC=COS(=O)(=O)O + CCl → CC=COS(=O)(=O)O + C#CCl
Broken: C-C in C#CC=COS(=O)(=O)O 140.5, C-Cl in CCl 83.6
Formed: C-C in CC=COS(=O)(=O)O 105.3, C-Cl in C#CCl 109.6
ΔH = 224.1 - 214.9 = 9.2 kcal/mol